Geometry, computed (isolated molecules, Å, at the energy minimum)

6
C2H3N
N 0.2324 -0.7770 -0.4615
H -0.2979 1.2088 -0.4680
C -0.1213 0.4059 0.2411
H 0.6869 0.6849 0.9100
H -1.0236 0.2278 0.8181
C 0.5234 -1.7504 -1.0397
SMILES: methyl isocyanide ([C-]#[N+]C)

26
C11H8F3NO3
H 0.1489 -0.4619 -2.7923
O -2.1250 -3.8061 0.8521
O 2.2966 4.8501 0.6255
F -2.3471 -1.8373 1.8781
F -0.3833 -2.6809 1.6712
C -1.6917 -2.1900 -0.8883
C 1.1504 1.5362 1.1733
H 0.4181 -0.4612 0.9580
H 0.8946 1.7432 -2.6801
C 0.6075 0.5079 -0.9495
C 0.7018 0.4462 0.4431
H 1.2295 1.5058 2.2484
C 1.5023 2.6909 0.4896
C -1.6760 -2.9849 1.8214
O 2.0181 3.7499 2.4703
H 1.7041 3.7058 -1.3781
N 1.9754 3.8519 1.2535
C -1.3146 -1.0268 -1.3520
H -2.3984 -4.1573 -1.1242
C -2.0698 -3.3666 -0.4708
H 0.7411 -1.5508 -1.5421
C 0.1049 -0.6851 -1.7251
C 1.4204 2.7878 -0.8888
C 0.9672 1.6850 -1.6025
H -2.0535 -0.2390 -1.4619
F -1.8218 -3.6129 2.9714
SMILES: O=[N+]([O-])c1ccc(CC=C=COC(F)(F)F)cc1